Conformers, computed (isolated molecules, atoms numbered as in the SMILES, hydrogens last, from a machine-learned potential, ±0.4 kJ/mol):

CS(=O)(=O)/C=C/C=C\C#N

conformer,shape,ΔE (kJ/mol)
1,C1-S2-C5-C6 -112°; C5-C6-C7-C8 -178°,0.0
2,C1-S2-C5-C6 117°; C5-C6-C7-C8 33°,6.4
3,C1-S2-C5-C6 179°; C5-C6-C7-C8 -180°,15.7

CS(=O)(=O)/C=C\C=C\C#N

conformer,shape,ΔE (kJ/mol)
1,C1-S2-C5-C6 -106°; C5-C6-C7-C8 180°,0.0
2,C1-S2-C5-C6 -179°; C5-C6-C7-C8 -180°,7.5
3,C1-S2-C5-C6 -58°; C5-C6-C7-C8 -38°,16.0
4,C1-S2-C5-C6 -161°; C5-C6-C7-C8 -37°,19.1
5,C1-S2-C5-C6 -108°; C5-C6-C7-C8 42°,25.5

CS(=O)(=O)/C=C/C=C\C1CC1

conformer,shape,ΔE (kJ/mol)
1,C1-S2-C5-C6 113°; C5-C6-C7-C8 -178°; C7-C8-C9-C10 146°,0.0
2,C1-S2-C5-C6 -112°; C5-C6-C7-C8 -178°; C7-C8-C9-C10 -143°,10.4
3,C1-S2-C5-C6 113°; C5-C6-C7-C8 -176°; C7-C8-C9-C10 -149°,10.5
4,C1-S2-C5-C6 115°; C5-C6-C7-C8 -178°; C7-C8-C9-C10 36°,13.6

CS(=O)(=O)/C=C\C=C\[C@H]1CO1

conformer,shape,ΔE (kJ/mol)
1,C1-S2-C5-C6 -102°; C5-C6-C7-C8 178°; C7-C8-C9-C10 149°,0.0
2,C1-S2-C5-C6 -78°; C5-C6-C7-C8 178°; C7-C8-C9-C10 -59°,2.4
3,C1-S2-C5-C6 85°; C5-C6-C7-C8 -178°; C7-C8-C9-C10 -71°,5.1
4,C1-S2-C5-C6 -102°; C5-C6-C7-C8 180°; C7-C8-C9-C10 80°,12.7

CS(=O)(=O)/C=C/C=C/CC#N

conformer,shape,ΔE (kJ/mol)
1,C1-S2-C5-C6 -114°; C5-C6-C7-C8 179°; C7-C8-C9-C10 -1°,0.0
2,C1-S2-C5-C6 112°; C5-C6-C7-C8 -180°; C7-C8-C9-C10 123°,4.6
3,C1-S2-C5-C6 -114°; C5-C6-C7-C8 180°; C7-C8-C9-C10 125°,5.8

CS(=O)(=O)/C=C\C=C\CC#N

conformer,shape,ΔE (kJ/mol)
1,C1-S2-C5-C6 102°; C5-C6-C7-C8 -179°; C7-C8-C9-C10 -122°,0.0
2,C1-S2-C5-C6 106°; C5-C6-C7-C8 -179°; C7-C8-C9-C10 -122°,0.0
3,C1-S2-C5-C6 109°; C5-C6-C7-C8 -178°; C7-C8-C9-C10 129°,1.4
4,C1-S2-C5-C6 178°; C5-C6-C7-C8 179°; C7-C8-C9-C10 -126°,7.9